## Conformers of C=C[C@H](C)c1ncc(C(C)=O)cc1[C@H](NC)[C@](O)(CN)S(C)(=O)=O (calculated, isolated molecules, atoms numbered as in the SMILES, hydrogens last, ±0.1 kcal/mol)

{"conformer": "1", "shape": "C1-C2-C3-C4 -117°; C2-C3-C5-N6 48°; C7-C8-C9-C10 -177°; C12-C13-C14-N15 51°; C13-C14-N15-C16 67°; hydrogen bond O18-H···N15 1.88 Å", "energy_above_the_lowest_kcal_per_mol": 0.00}
{"conformer": "2", "shape": "C1-C2-C3-C4 0°; C2-C3-C5-N6 -119°; C7-C8-C9-C10 -2°; C12-C13-C14-N15 53°; C13-C14-N15-C16 49°; hydrogen bond N15-H···O23 2.07 Å; hydrogen bond O18-H···N15 1.88 Å", "energy_above_the_lowest_kcal_per_mol": 1.11}
{"conformer": "3", "shape": "C1-C2-C3-C4 -114°; C2-C3-C5-N6 65°; C7-C8-C9-C10 170°; C12-C13-C14-N15 -137°; C13-C14-N15-C16 64°; hydrogen bond N15-H···O18 2.16 Å; hydrogen bond O18-H···N20 1.89 Å", "energy_above_the_lowest_kcal_per_mol": 4.63}
{"conformer": "4", "shape": "C1-C2-C3-C4 -117°; C2-C3-C5-N6 66°; C7-C8-C9-C10 8°; C12-C13-C14-N15 -134°; C13-C14-N15-C16 66°; hydrogen bond N15-H···O18 2.30 Å", "energy_above_the_lowest_kcal_per_mol": 5.28}
{"conformer": "5", "shape": "C1-C2-C3-C4 -116°; C2-C3-C5-N6 47°; C7-C8-C9-C10 -5°; C12-C13-C14-N15 38°; C13-C14-N15-C16 70°; hydrogen bond O18-H···N20 1.91 Å; hydrogen bond N20-H···O23 2.21 Å", "energy_above_the_lowest_kcal_per_mol": 5.97}